Relaxed molecules: computed positions (Å); atoms in the order of the SMILES, hydrogens last

O=C(Cc1ccc(Cl)cc1)C(=O)CC1CC1

| atom | x (Å) | y (Å) | z (Å) |
| --- | --- | --- | --- |
| O1 | -1.902 | -1.856 | -1.026 |
| C2 | -0.831 | -1.425 | -1.388 |
| C3 | -0.662 | -0.285 | -2.362 |
| C4 | -0.250 | 0.935 | -1.571 |
| C5 | 1.096 | 1.237 | -1.368 |
| C6 | 1.471 | 2.321 | -0.584 |
| C7 | 0.487 | 3.104 | 0.004 |
| Cl8 | 0.947 | 4.452 | 0.989 |
| C9 | -0.860 | 2.823 | -0.183 |
| C10 | -1.219 | 1.735 | -0.968 |
| C11 | 0.466 | -2.041 | -0.833 |
| O12 | 1.451 | -2.057 | -1.538 |
| C13 | 0.424 | -2.551 | 0.578 |
| C14 | 0.606 | -1.367 | 1.502 |
| C15 | -0.571 | -0.491 | 1.838 |
| C16 | 0.016 | -1.401 | 2.882 |
| H17 | -1.612 | -0.125 | -2.864 |
| H18 | 0.108 | -0.543 | -3.086 |
| H19 | 1.856 | 0.616 | -1.823 |
| H20 | 2.513 | 2.559 | -0.429 |
| H21 | -1.610 | 3.447 | 0.280 |
| H22 | -2.267 | 1.503 | -1.108 |
| H23 | -0.543 | -3.017 | 0.766 |
| H24 | 1.220 | -3.281 | 0.712 |
| H25 | 1.558 | -0.862 | 1.399 |
| H26 | -1.528 | -0.766 | 1.419 |
| H27 | -0.398 | 0.570 | 1.930 |
| H28 | -0.550 | -2.281 | 3.153 |
| H29 | 0.582 | -0.956 | 3.684 |

CC(=O)OCOC(=O)CON=O

| atom | x (Å) | y (Å) | z (Å) |
| --- | --- | --- | --- |
| C1 | -0.837 | -2.509 | -2.162 |
| C2 | 0.017 | -1.283 | -2.093 |
| O3 | 0.095 | -0.423 | -2.925 |
| O4 | 0.718 | -1.260 | -0.923 |
| C5 | 1.532 | -0.128 | -0.730 |
| O6 | 0.763 | 0.956 | -0.239 |
| C7 | 0.532 | 0.949 | 1.094 |
| O8 | 0.956 | 0.139 | 1.865 |
| C9 | -0.364 | 2.115 | 1.449 |
| O10 | -0.425 | 2.313 | 2.842 |
| N11 | -1.363 | 1.363 | 3.395 |
| O12 | -1.385 | 1.440 | 4.556 |
| H13 | -1.294 | -2.575 | -3.142 |
| H14 | -0.237 | -3.392 | -1.957 |
| H15 | -1.607 | -2.450 | -1.395 |
| H16 | 1.948 | 0.211 | -1.670 |
| H17 | 2.280 | -0.417 | -0.001 |
| H18 | 0.026 | 3.028 | 1.007 |
| H19 | -1.355 | 1.926 | 1.032 |

CC(C)(C)C[C@@](N)(O)CO

| atom | x (Å) | y (Å) | z (Å) |
| --- | --- | --- | --- |
| C1 | -0.895 | -1.777 | -0.419 |
| C2 | 0.467 | -1.189 | -0.055 |
| C3 | 0.701 | -1.313 | 1.452 |
| C4 | 1.552 | -2.011 | -0.756 |
| C5 | 0.644 | 0.263 | -0.543 |
| C6 | -0.429 | 1.330 | -0.330 |
| N7 | 0.061 | 2.663 | -0.723 |
| O8 | -1.513 | 1.032 | -1.177 |
| C9 | -0.937 | 1.492 | 1.101 |
| O10 | -1.908 | 2.520 | 1.132 |
| H11 | -1.081 | -1.695 | -1.490 |
| H12 | -1.710 | -1.269 | 0.091 |
| H13 | -0.920 | -2.832 | -0.143 |
| H14 | 0.704 | -2.366 | 1.739 |
| H15 | 1.667 | -0.890 | 1.732 |
| H16 | -0.069 | -0.819 | 2.041 |
| H17 | 1.414 | -1.994 | -1.839 |
| H18 | 1.516 | -3.050 | -0.425 |
| H19 | 2.546 | -1.619 | -0.533 |
| H20 | 0.798 | 0.241 | -1.626 |
| H21 | 1.574 | 0.643 | -0.108 |
| H22 | 0.103 | 2.699 | -1.733 |
| H23 | 0.998 | 2.820 | -0.373 |
| H24 | -2.247 | 1.579 | -0.873 |
| H25 | -1.431 | 0.584 | 1.434 |
| H26 | -0.101 | 1.709 | 1.773 |
| H27 | -1.503 | 3.252 | 0.648 |

C[S@@](=O)Cc1ccco1

| atom | x (Å) | y (Å) | z (Å) |
| --- | --- | --- | --- |
| C1 | 0.944 | 1.513 | -1.308 |
| S2 | 1.089 | 1.980 | 0.419 |
| O3 | -0.225 | 2.534 | 0.818 |
| C4 | 1.166 | 0.281 | 1.107 |
| C5 | 0.052 | -0.571 | 0.655 |
| C6 | -1.286 | -0.544 | 0.884 |
| C7 | -1.854 | -1.558 | 0.049 |
| C8 | -0.820 | -2.118 | -0.622 |
| O9 | 0.355 | -1.527 | -0.273 |
| H10 | 0.043 | 0.914 | -1.436 |
| H11 | 1.831 | 0.960 | -1.612 |
| H12 | 0.864 | 2.441 | -1.869 |
| H13 | 2.130 | -0.144 | 0.831 |
| H14 | 1.142 | 0.448 | 2.183 |
| H15 | -1.792 | 0.137 | 1.545 |
| H16 | -2.891 | -1.832 | -0.035 |
| H17 | -0.749 | -2.917 | -1.337 |

COc1ccc(CC(=O)/C=C(\O)CN)cc1

| atom | x (Å) | y (Å) | z (Å) |
| --- | --- | --- | --- |
| C1 | -0.094 | 4.840 | -0.368 |
| O2 | 0.979 | 3.982 | -0.034 |
| C3 | 0.908 | 2.702 | -0.485 |
| C4 | 1.976 | 1.874 | -0.139 |
| C5 | 1.991 | 0.552 | -0.554 |
| C6 | 0.952 | 0.022 | -1.321 |
| C7 | 0.940 | -1.422 | -1.745 |
| C8 | -0.156 | -2.222 | -1.071 |
| O9 | -0.892 | -2.949 | -1.752 |
| C10 | -0.298 | -2.112 | 0.363 |
| C11 | -1.255 | -2.824 | 1.017 |
| O12 | -2.095 | -3.638 | 0.392 |
| C13 | -1.492 | -2.787 | 2.502 |
| N14 | -0.662 | -1.906 | 3.296 |
| C15 | -0.105 | 0.861 | -1.658 |
| C16 | -0.139 | 2.192 | -1.249 |
| H17 | 0.145 | 5.802 | 0.070 |
| H18 | -0.192 | 4.947 | -1.450 |
| H19 | -1.035 | 4.474 | 0.046 |
| H20 | 2.782 | 2.288 | 0.449 |
| H21 | 2.829 | -0.078 | -0.282 |
| H22 | 0.797 | -1.524 | -2.820 |
| H23 | 1.894 | -1.888 | -1.488 |
| H24 | 0.350 | -1.450 | 0.912 |
| H25 | -1.857 | -3.589 | -0.569 |
| H26 | -2.540 | -2.523 | 2.650 |
| H27 | -1.386 | -3.809 | 2.870 |
| H28 | -0.759 | -0.947 | 2.992 |
| H29 | 0.314 | -2.152 | 3.210 |
| H30 | -0.925 | 0.472 | -2.249 |
| H31 | -0.976 | 2.811 | -1.532 |

C/C=C\CC

| atom | x (Å) | y (Å) | z (Å) |
| --- | --- | --- | --- |
| C1 | -1.657 | -1.193 | 0.626 |
| C2 | -1.448 | 0.275 | 0.414 |
| C3 | -0.282 | 0.908 | 0.257 |
| C4 | 1.087 | 0.298 | 0.248 |
| C5 | 1.724 | 0.357 | -1.139 |
| H6 | -2.088 | -1.386 | 1.610 |
| H7 | -0.733 | -1.760 | 0.547 |
| H8 | -2.358 | -1.586 | -0.110 |
| H9 | -2.350 | 0.876 | 0.385 |
| H10 | -0.312 | 1.980 | 0.095 |
| H11 | 1.718 | 0.842 | 0.954 |
| H12 | 1.054 | -0.733 | 0.595 |
| H13 | 2.744 | -0.025 | -1.122 |
| H14 | 1.754 | 1.382 | -1.509 |
| H15 | 1.148 | -0.234 | -1.850 |

CC(=O)NC[C@@H](CO)c1cccs1

| atom | x (Å) | y (Å) | z (Å) |
| --- | --- | --- | --- |
| C1 | -1.497 | 0.705 | 3.129 |
| C2 | -1.780 | 0.259 | 1.719 |
| O3 | -2.783 | 0.635 | 1.121 |
| N4 | -0.877 | -0.584 | 1.170 |
| C5 | -1.020 | -1.121 | -0.169 |
| C6 | -0.308 | -0.299 | -1.251 |
| C7 | -0.876 | 1.120 | -1.349 |
| O8 | -2.260 | 1.121 | -1.594 |
| C9 | 1.180 | -0.294 | -1.081 |
| C10 | 2.107 | -0.978 | -1.821 |
| C11 | 3.446 | -0.764 | -1.391 |
| C12 | 3.520 | 0.086 | -0.328 |
| S13 | 1.967 | 0.630 | 0.150 |
| H14 | -2.278 | 0.312 | 3.776 |
| H15 | -0.528 | 0.374 | 3.495 |
| H16 | -1.549 | 1.790 | 3.167 |
| H17 | -0.044 | -0.792 | 1.689 |
| H18 | -0.631 | -2.138 | -0.171 |
| H19 | -2.084 | -1.157 | -0.392 |
| H20 | -0.519 | -0.799 | -2.200 |
| H21 | -0.391 | 1.634 | -2.178 |
| H22 | -0.636 | 1.676 | -0.435 |
| H23 | -2.694 | 0.981 | -0.739 |
| H24 | 1.831 | -1.610 | -2.652 |
| H25 | 4.309 | -1.217 | -1.853 |
| H26 | 4.398 | 0.429 | 0.194 |

C=CCC/C(O)=C\NC(C)=O

| atom | x (Å) | y (Å) | z (Å) |
| --- | --- | --- | --- |
| C1 | 3.315 | 1.909 | -0.343 |
| C2 | 2.789 | 1.421 | 0.780 |
| C3 | 1.941 | 0.192 | 0.854 |
| C4 | 0.516 | 0.514 | 1.331 |
| C5 | -0.309 | -0.715 | 1.502 |
| O6 | 0.027 | -1.382 | 2.655 |
| C7 | -1.237 | -1.175 | 0.659 |
| N8 | -1.587 | -0.546 | -0.544 |
| C9 | -2.556 | -1.055 | -1.364 |
| C10 | -2.770 | -0.297 | -2.650 |
| O11 | -3.184 | -2.058 | -1.084 |
| H12 | 3.913 | 2.809 | -0.341 |
| H13 | 3.168 | 1.410 | -1.293 |
| H14 | 2.957 | 1.946 | 1.715 |
| H15 | 2.377 | -0.524 | 1.551 |
| H16 | 1.897 | -0.289 | -0.124 |
| H17 | 0.565 | 1.027 | 2.293 |
| H18 | 0.044 | 1.205 | 0.632 |
| H19 | -0.476 | -2.198 | 2.706 |
| H20 | -1.794 | -2.083 | 0.841 |
| H21 | -1.096 | 0.278 | -0.837 |
| H22 | -2.357 | -0.884 | -3.468 |
| H23 | -3.838 | -0.194 | -2.817 |
| H24 | -2.304 | 0.686 | -2.650 |